Calculated forces (eV/Å, ±0.009) and positions (Å), distorted molecules. Atoms in the order of the SMILES, hydrogens last

**C=CO[C@H](Cl)C=C**

Energy above the relaxed shape: 0.17 eV

{"atoms": ["C", "C", "O", "C", "Cl", "C", "C", "H", "H", "H", "H", "H", "H", "H"],
 "forces": [[-0.01, -0.01, 0.03], [0.01, 0.0, -0.01], [-0.02, -0.01, 0.01], [0.09, 0.14, -0.01], [-0.01, -0.01, 0.0], [1.83, 1.78, 0.05], [0.1, 0.08, 0.0], [0.0, 0.01, -0.02], [0.0, 0.0, 0.0], [0.0, 0.0, 0.0], [0.01, -0.02, 0.01], [-1.98, -1.97, -0.03], [-0.02, 0.0, -0.01], [-0.01, 0.01, 0.0]],
 "positions": [[-2.11, 0.69, -1.15], [-0.87, 0.97, -1.51], [0.28, 0.78, -0.8], [0.18, 0.12, 0.42], [-0.49, 1.23, 1.69], [1.54, -0.32, 0.83], [1.8, -1.58, 1.18], [-2.38, 0.3, -0.18], [-2.91, 0.89, -1.85], [-0.63, 1.41, -2.47], [-0.52, -0.71, 0.36], [2.37, 0.52, 0.84], [2.79, -1.88, 1.48], [1.02, -2.34, 1.17]]}

Bond to hydrogen, length, relaxed length, force on H away from its neighbour:
C1–H8 1.08 1.08 -0.02
C1–H9 1.08 1.08 0.00
C2–H10 1.08 1.08 0.00
C4–H11 1.09 1.09 0.01
C6–H12 1.18 1.08 -2.79
C7–H13 1.08 1.08 -0.02
C7–H14 1.09 1.09 0.00

**C=C(C)/C=C/C=C\NC(C)=O**

Energy above the relaxed shape: 0.65 eV

{"atoms": ["C", "C", "C", "C", "C", "C", "C", "N", "C", "C", "O", "H", "H", "H", "H", "H", "H", "H", "H", "H", "H", "H", "H", "H"],
 "forces": [[1.14, 0.02, -2.45], [0.3, 0.81, -0.34], [-2.25, -1.38, 2.09], [-1.59, -0.38, 3.75], [1.8, -0.51, -3.46], [-1.74, 2.38, 0.95], [1.16, -2.61, 0.64], [0.55, 0.41, -1.98], [0.36, 2.88, -1.99], [0.25, -1.27, -0.09], [-0.94, -1.31, 2.44], [-0.56, -0.32, 1.48], [-0.08, 0.06, 0.15], [0.84, 0.07, -0.31], [0.82, 0.54, -1.63], [0.44, 0.34, -0.01], [-0.52, 1.17, -0.89], [0.09, -0.47, 0.64], [0.26, -0.95, 0.46], [0.16, 0.54, -0.63], [-0.29, -0.31, 0.89], [0.32, 0.27, 0.3], [-0.21, -0.02, 0.16], [-0.29, 0.03, -0.17]],
 "positions": [[3.0, -1.65, -2.68], [2.02, -0.94, -2.12], [1.53, 0.37, -2.71], [1.52, -1.39, -0.87], [0.57, -0.75, -0.04], [0.12, -1.29, 1.18], [-0.82, -0.65, 1.96], [-1.49, 0.51, 1.69], [-2.46, 1.01, 2.5], [-3.04, 2.37, 1.99], [-2.72, 0.56, 3.55], [3.44, -1.36, -3.69], [3.37, -2.57, -2.26], [0.42, 0.28, -2.82], [1.98, 0.56, -3.63], [1.64, 1.16, -1.99], [1.97, -2.33, -0.41], [0.14, 0.16, -0.5], [0.6, -2.15, 1.54], [-1.12, -1.13, 2.91], [-1.3, 0.96, 0.78], [-2.6, 3.17, 2.56], [-2.84, 2.54, 0.93], [-4.1, 2.36, 2.22]]}

Bond to hydrogen, length, relaxed length, force on H away from its neighbour:
C1–H12 1.14 1.08 -1.61
C1–H13 1.08 1.08 -0.02
C3–H14 1.12 1.08 -0.81
C3–H15 1.04 1.09 1.89
C3–H16 1.07 1.09 0.29
C4–H17 1.14 1.09 -1.53
C5–H18 1.11 1.08 -0.69
C6–H19 1.05 1.08 1.06
C7–H20 1.11 1.08 -0.82
N8–H21 1.03 1.01 -0.97
C10–H22 1.08 1.09 0.49
C10–H23 1.09 1.08 -0.20
C10–H24 1.08 1.09 0.25

**C#C[C@H](C#N)Cc1ccc(C)cc1**

Energy above the relaxed shape: 8.60 eV

{"atoms": ["C", "C", "C", "C", "N", "C", "C", "C", "C", "C", "C", "C", "C", "H", "H", "H", "H", "H", "H", "H", "H", "H", "H", "H"],
 "forces": [[1.1, 2.75, -8.59], [-0.15, -3.95, 7.89], [3.46, 3.25, 1.11], [-2.0, -7.99, 0.09], [1.24, 5.44, -0.39], [-0.68, 11.73, -4.45], [0.52, -2.81, 1.45], [-1.99, 2.46, -0.38], [-13.93, 21.74, 18.83], [12.54, -18.68, -13.52], [2.92, 2.6, -6.62], [3.93, -8.37, 4.98], [-2.37, 3.71, -5.94], [-0.18, 0.02, 0.82], [-1.86, 0.43, 1.42], [1.09, -1.4, 0.37], [-1.74, -7.86, 1.14], [1.27, -2.51, -1.88], [-0.38, 0.45, -0.95], [0.21, -0.8, 0.67], [0.2, 0.53, 1.18], [-2.55, -1.98, 1.3], [-1.15, 2.2, 0.99], [0.5, -0.95, 0.49]],
 "positions": [[0.03, -0.55, 5.12], [0.18, -0.13, 3.88], [0.41, -0.12, 2.42], [0.72, 1.47, 2.22], [0.96, 2.55, 2.14], [-0.75, -0.62, 1.71], [-0.45, -0.23, 0.19], [-0.75, 0.92, -0.48], [-0.55, 0.99, -2.04], [0.02, 0.18, -2.49], [0.32, 0.27, -3.88], [0.27, -1.0, -1.94], [0.26, -1.3, -0.46], [-0.04, -0.92, 6.1], [1.42, -0.57, 2.0], [-1.64, 0.09, 1.91], [-0.99, -1.51, 1.86], [-1.26, 1.85, 0.14], [-0.75, 1.99, -2.34], [-0.32, 1.04, -4.41], [0.27, -0.62, -4.57], [1.42, 0.86, -4.18], [0.75, -1.9, -2.55], [0.29, -2.29, -0.1]]}

Bond to hydrogen, length, relaxed length, force on H away from its neighbour:
C1–H14 1.05 1.07 0.77
C3–H15 1.18 1.09 -2.26
C6–H16 1.16 1.09 -1.64
C6–H17 0.93 1.09 8.12
C8–H18 1.23 1.08 -3.38
C9–H19 1.06 1.08 0.76
C11–H20 1.13 1.09 -0.98
C11–H21 1.13 1.08 -1.15
C11–H22 1.28 1.09 -3.40
C12–H23 1.19 1.08 -2.64
C13–H24 1.05 1.07 1.07

**CC[C@H](O)/C=C/c1cccs1**

Energy above the relaxed shape: 4.57 eV

{"atoms": ["C", "C", "C", "O", "C", "C", "C", "C", "C", "C", "S", "H", "H", "H", "H", "H", "H", "H", "H", "H", "H", "H", "H"],
 "forces": [[-2.75, 16.86, -8.1], [1.59, -16.9, 12.36], [-0.28, -0.37, -1.39], [0.99, 0.49, 0.81], [-2.4, -0.98, 1.32], [2.18, -1.35, -4.31], [4.06, 3.99, 0.36], [-2.5, -0.53, 2.25], [1.91, -1.54, -4.05], [-5.18, -1.72, 3.3], [1.38, 0.81, 0.23], [-0.92, -1.87, -0.54], [2.41, -1.5, -0.86], [0.1, -1.03, -1.76], [-0.09, 1.51, -0.29], [0.62, 1.36, -0.16], [-0.07, 0.54, 0.24], [-1.74, 0.89, -0.86], [-0.69, 0.22, 1.57], [-0.4, -0.24, -0.24], [0.13, 0.09, 0.31], [0.78, 0.3, -0.93], [0.89, 0.99, 0.72]],
 "positions": [[-2.82, -0.05, -1.38], [-2.76, -0.85, -0.46], [-1.32, -1.6, -0.26], [-1.44, -2.88, 0.42], [-0.36, -0.7, 0.4], [0.73, -0.22, -0.06], [1.75, 0.54, 0.46], [2.94, 1.07, -0.22], [3.61, 2.04, 0.63], [3.12, 2.29, 1.78], [1.57, 1.32, 1.99], [-2.22, 0.98, -1.07], [-3.92, 0.5, -1.37], [-2.4, -0.17, -2.32], [-3.09, -0.8, 0.59], [-3.36, -1.84, -0.65], [-0.96, -1.87, -1.27], [-0.55, -3.17, 0.78], [-0.61, -0.39, 1.37], [1.05, -0.52, -1.06], [3.18, 0.79, -1.24], [4.57, 2.45, 0.46], [3.33, 2.82, 2.65]]}

Bond to hydrogen, length, relaxed length, force on H away from its neighbour:
C1–H12 1.23 1.09 -2.15
C1–H13 1.23 1.09 -2.83
C1–H14 1.04 1.09 1.76
C2–H15 1.10 1.10 -0.18
C2–H16 1.17 1.09 -1.44
C3–H17 1.11 1.10 -0.37
O4–H18 1.00 0.96 -2.11
C5–H19 1.05 1.09 1.68
C6–H20 1.09 1.08 0.17
C8–H21 1.08 1.07 -0.29
C9–H22 1.06 1.08 0.97
C10–H23 1.04 1.08 1.29